Bond dissociation enthalpies (calculated, gas phase, 298.15 K, machine-learned potential, ±0.6 kcal/mol):

CC(C)(C)c1ccc2cc(S(C)(=O)=O)oc2c1

{"bond": "C-S", "radicals_formed": "CC(C)(C)c1ccc2cc([S](=O)=O)oc2c1 + [CH3]", "bond_dissociation_enthalpy_kcal_per_mol": 73.3}
{"bond": "C-C", "radicals_formed": "[CH3] + C[C](C)c1ccc2cc(S(C)(=O)=O)oc2c1", "bond_dissociation_enthalpy_kcal_per_mol": 75.3}
{"bond": "C-S", "radicals_formed": "CC(C)(C)c1ccc2c[c]oc2c1 + C[S](=O)=O", "bond_dissociation_enthalpy_kcal_per_mol": 85.9}
{"bond": "C-C", "radicals_formed": "C[C](C)C + CS(=O)(=O)c1cc2cc[c]cc2o1", "bond_dissociation_enthalpy_kcal_per_mol": 99.2}
{"bond": "C-H", "radicals_formed": "[CH2]C(C)(C)c1ccc2cc(S(C)(=O)=O)oc2c1 + [H]", "bond_dissociation_enthalpy_kcal_per_mol": 102.5}
{"bond": "C-H", "radicals_formed": "[CH2]S(=O)(=O)c1cc2ccc(C(C)(C)C)cc2o1 + [H]", "bond_dissociation_enthalpy_kcal_per_mol": 104.1}
{"bond": "C-H", "radicals_formed": "CC(C)(C)c1[c]cc2cc(S(C)(=O)=O)oc2c1 + [H]", "bond_dissociation_enthalpy_kcal_per_mol": 112.1}
{"bond": "C-H", "radicals_formed": "CC(C)(C)c1c[c]c2cc(S(C)(=O)=O)oc2c1 + [H]", "bond_dissociation_enthalpy_kcal_per_mol": 113.6}
{"bond": "C-H", "radicals_formed": "CC(C)(C)c1[c]c2oc(S(C)(=O)=O)cc2cc1 + [H]", "bond_dissociation_enthalpy_kcal_per_mol": 114.2}
{"bond": "C-H", "radicals_formed": "CC(C)(C)c1ccc2[c]c(S(C)(=O)=O)oc2c1 + [H]", "bond_dissociation_enthalpy_kcal_per_mol": 121.7}

CC(C)(C)c1ccc2cc(S)oc2c1

{"bond": "S-H", "radicals_formed": "CC(C)(C)c1ccc2cc([S])oc2c1 + [H]", "bond_dissociation_enthalpy_kcal_per_mol": 72.7}
{"bond": "C-C", "radicals_formed": "[CH3] + C[C](C)c1ccc2cc(S)oc2c1", "bond_dissociation_enthalpy_kcal_per_mol": 75.3}
{"bond": "C-S", "radicals_formed": "CC(C)(C)c1ccc2c[c]oc2c1 + [SH]", "bond_dissociation_enthalpy_kcal_per_mol": 94.6}
{"bond": "C-C", "radicals_formed": "C[C](C)C + Sc1cc2cc[c]cc2o1", "bond_dissociation_enthalpy_kcal_per_mol": 98.8}
{"bond": "C-H", "radicals_formed": "[CH2]C(C)(C)c1ccc2cc(S)oc2c1 + [H]", "bond_dissociation_enthalpy_kcal_per_mol": 102.0}
{"bond": "C-H", "radicals_formed": "CC(C)(C)c1[c]cc2cc(S)oc2c1 + [H]", "bond_dissociation_enthalpy_kcal_per_mol": 111.9}
{"bond": "C-H", "radicals_formed": "CC(C)(C)c1c[c]c2cc(S)oc2c1 + [H]", "bond_dissociation_enthalpy_kcal_per_mol": 113.2}
{"bond": "C-H", "radicals_formed": "CC(C)(C)c1[c]c2oc(S)cc2cc1 + [H]", "bond_dissociation_enthalpy_kcal_per_mol": 113.9}
{"bond": "C-H", "radicals_formed": "CC(C)(C)c1ccc2[c]c(S)oc2c1 + [H]", "bond_dissociation_enthalpy_kcal_per_mol": 120.4}

CC(C)(C)c1ccc2ccoc2c1

{"bond": "C-C", "radicals_formed": "[CH3] + C[C](C)c1ccc2ccoc2c1", "bond_dissociation_enthalpy_kcal_per_mol": 75.5}
{"bond": "C-C", "radicals_formed": "C[C](C)C + [c]1ccc2ccoc2c1", "bond_dissociation_enthalpy_kcal_per_mol": 98.6}
{"bond": "C-H", "radicals_formed": "[CH2]C(C)(C)c1ccc2ccoc2c1 + [H]", "bond_dissociation_enthalpy_kcal_per_mol": 102.2}
{"bond": "C-H", "radicals_formed": "CC(C)(C)c1[c]cc2ccoc2c1 + [H]", "bond_dissociation_enthalpy_kcal_per_mol": 111.8}
{"bond": "C-H", "radicals_formed": "CC(C)(C)c1c[c]c2ccoc2c1 + [H]", "bond_dissociation_enthalpy_kcal_per_mol": 113.1}
{"bond": "C-H", "radicals_formed": "CC(C)(C)c1[c]c2occc2cc1 + [H]", "bond_dissociation_enthalpy_kcal_per_mol": 113.7}
{"bond": "C-H", "radicals_formed": "CC(C)(C)c1ccc2c[c]oc2c1 + [H]", "bond_dissociation_enthalpy_kcal_per_mol": 119.4}
{"bond": "C-H", "radicals_formed": "CC(C)(C)c1ccc2[c]coc2c1 + [H]", "bond_dissociation_enthalpy_kcal_per_mol": 120.0}

CC(C)c1cc2ccc(Br)cc2o1

{"bond": "C-C", "radicals_formed": "[CH3] + C[CH]c1cc2ccc(Br)cc2o1", "bond_dissociation_enthalpy_kcal_per_mol": 73.3}
{"bond": "C-Br", "radicals_formed": "CC(C)c1cc2cc[c]cc2o1 + [Br]", "bond_dissociation_enthalpy_kcal_per_mol": 81.9}
{"bond": "C-H", "radicals_formed": "C[C](C)c1cc2ccc(Br)cc2o1 + [H]", "bond_dissociation_enthalpy_kcal_per_mol": 82.0}
{"bond": "C-H", "radicals_formed": "[CH2]C(C)c1cc2ccc(Br)cc2o1 + [H]", "bond_dissociation_enthalpy_kcal_per_mol": 102.6}
{"bond": "C-C", "radicals_formed": "C[CH]C + Brc1ccc2c[c]oc2c1", "bond_dissociation_enthalpy_kcal_per_mol": 111.4}
{"bond": "C-H", "radicals_formed": "CC(C)c1cc2[c]cc(Br)cc2o1 + [H]", "bond_dissociation_enthalpy_kcal_per_mol": 113.4}
{"bond": "C-H", "radicals_formed": "CC(C)c1cc2c[c]c(Br)cc2o1 + [H]", "bond_dissociation_enthalpy_kcal_per_mol": 114.4}
{"bond": "C-H", "radicals_formed": "CC(C)c1cc2ccc(Br)[c]c2o1 + [H]", "bond_dissociation_enthalpy_kcal_per_mol": 116.1}
{"bond": "C-H", "radicals_formed": "CC(C)c1[c]c2ccc(Br)cc2o1 + [H]", "bond_dissociation_enthalpy_kcal_per_mol": 120.2}

CC(C)c1cc2ccc(C#N)cc2o1

{"bond": "C-C", "radicals_formed": "[CH3] + C[CH]c1cc2ccc(C#N)cc2o1", "bond_dissociation_enthalpy_kcal_per_mol": 73.3}
{"bond": "C-H", "radicals_formed": "C[C](C)c1cc2ccc(C#N)cc2o1 + [H]", "bond_dissociation_enthalpy_kcal_per_mol": 81.9}
{"bond": "C-H", "radicals_formed": "[CH2]C(C)c1cc2ccc(C#N)cc2o1 + [H]", "bond_dissociation_enthalpy_kcal_per_mol": 102.8}
{"bond": "C-C", "radicals_formed": "C[CH]C + N#Cc1ccc2c[c]oc2c1", "bond_dissociation_enthalpy_kcal_per_mol": 111.9}
{"bond": "C-H", "radicals_formed": "CC(C)c1cc2[c]cc(C#N)cc2o1 + [H]", "bond_dissociation_enthalpy_kcal_per_mol": 114.0}
{"bond": "C-H", "radicals_formed": "CC(C)c1cc2c[c]c(C#N)cc2o1 + [H]", "bond_dissociation_enthalpy_kcal_per_mol": 114.9}
{"bond": "C-H", "radicals_formed": "CC(C)c1cc2ccc(C#N)[c]c2o1 + [H]", "bond_dissociation_enthalpy_kcal_per_mol": 116.7}
{"bond": "C-H", "radicals_formed": "CC(C)c1[c]c2ccc(C#N)cc2o1 + [H]", "bond_dissociation_enthalpy_kcal_per_mol": 120.5}
{"bond": "C-C", "radicals_formed": "CC(C)c1cc2cc[c]cc2o1 + [C]#N", "bond_dissociation_enthalpy_kcal_per_mol": 134.4}

CC(C)c1cc2ccc(C(C)(C)C)cc2o1

{"bond": "C-C", "radicals_formed": "[CH3] + C[CH]c1cc2ccc(C(C)(C)C)cc2o1", "bond_dissociation_enthalpy_kcal_per_mol": 73.2}
{"bond": "C-C", "radicals_formed": "C[C](C)c1ccc2cc(C(C)C)oc2c1 + [CH3]", "bond_dissociation_enthalpy_kcal_per_mol": 75.1}
{"bond": "C-H", "radicals_formed": "C[C](C)c1cc2ccc(C(C)(C)C)cc2o1 + [H]", "bond_dissociation_enthalpy_kcal_per_mol": 82.0}
{"bond": "C-C", "radicals_formed": "CC(C)c1cc2cc[c]cc2o1 + C[C](C)C", "bond_dissociation_enthalpy_kcal_per_mol": 98.2}
{"bond": "C-H", "radicals_formed": "[CH2]C(C)(C)c1ccc2cc(C(C)C)oc2c1 + [H]", "bond_dissociation_enthalpy_kcal_per_mol": 102.2}
{"bond": "C-H", "radicals_formed": "[CH2]C(C)c1cc2ccc(C(C)(C)C)cc2o1 + [H]", "bond_dissociation_enthalpy_kcal_per_mol": 102.4}
{"bond": "C-C", "radicals_formed": "C[CH]C + CC(C)(C)c1ccc2c[c]oc2c1", "bond_dissociation_enthalpy_kcal_per_mol": 110.8}
{"bond": "C-H", "radicals_formed": "CC(C)c1cc2c[c]c(C(C)(C)C)cc2o1 + [H]", "bond_dissociation_enthalpy_kcal_per_mol": 111.8}
{"bond": "C-H", "radicals_formed": "CC(C)c1cc2[c]cc(C(C)(C)C)cc2o1 + [H]", "bond_dissociation_enthalpy_kcal_per_mol": 113.0}
{"bond": "C-H", "radicals_formed": "CC(C)c1cc2ccc(C(C)(C)C)[c]c2o1 + [H]", "bond_dissociation_enthalpy_kcal_per_mol": 113.6}
{"bond": "C-H", "radicals_formed": "CC(C)c1[c]c2ccc(C(C)(C)C)cc2o1 + [H]", "bond_dissociation_enthalpy_kcal_per_mol": 119.9}

CC(C)c1cc2ccc(C3CC3)cc2o1

{"bond": "C-C", "radicals_formed": "[CH3] + C[CH]c1cc2ccc(C3CC3)cc2o1", "bond_dissociation_enthalpy_kcal_per_mol": 74.2}
{"bond": "C-H", "radicals_formed": "C[C](C)c1cc2ccc(C3CC3)cc2o1 + [H]", "bond_dissociation_enthalpy_kcal_per_mol": 81.8}
{"bond": "C-H", "radicals_formed": "CC(C)c1cc2ccc([C]3CC3)cc2o1 + [H]", "bond_dissociation_enthalpy_kcal_per_mol": 96.4}
{"bond": "C-H", "radicals_formed": "[CH2]C(C)c1cc2ccc(C3CC3)cc2o1 + [H]", "bond_dissociation_enthalpy_kcal_per_mol": 102.6}
{"bond": "C-H", "radicals_formed": "CC(C)c1cc2ccc(C3[CH]C3)cc2o1 + [H]", "bond_dissociation_enthalpy_kcal_per_mol": 108.0}
{"bond": "C-C", "radicals_formed": "C[CH]C + [c]1cc2ccc(C3CC3)cc2o1", "bond_dissociation_enthalpy_kcal_per_mol": 110.8}
{"bond": "C-C", "radicals_formed": "CC(C)c1cc2cc[c]cc2o1 + [CH]1CC1", "bond_dissociation_enthalpy_kcal_per_mol": 112.2}
{"bond": "C-H", "radicals_formed": "CC(C)c1cc2c[c]c(C3CC3)cc2o1 + [H]", "bond_dissociation_enthalpy_kcal_per_mol": 112.5}
{"bond": "C-H", "radicals_formed": "CC(C)c1cc2[c]cc(C3CC3)cc2o1 + [H]", "bond_dissociation_enthalpy_kcal_per_mol": 113.1}
{"bond": "C-H", "radicals_formed": "CC(C)c1cc2ccc(C3CC3)[c]c2o1 + [H]", "bond_dissociation_enthalpy_kcal_per_mol": 114.4}
{"bond": "C-H", "radicals_formed": "CC(C)c1[c]c2ccc(C3CC3)cc2o1 + [H]", "bond_dissociation_enthalpy_kcal_per_mol": 119.9}

CC(C)c1cc2ccc(C=O)cc2o1

{"bond": "C-C", "radicals_formed": "[CH3] + C[CH]c1cc2ccc(C=O)cc2o1", "bond_dissociation_enthalpy_kcal_per_mol": 73.9}
{"bond": "C-H", "radicals_formed": "C[C](C)c1cc2ccc(C=O)cc2o1 + [H]", "bond_dissociation_enthalpy_kcal_per_mol": 82.0}
{"bond": "C-H", "radicals_formed": "CC(C)c1cc2ccc([C]=O)cc2o1 + [H]", "bond_dissociation_enthalpy_kcal_per_mol": 90.9}
{"bond": "C-C", "radicals_formed": "CC(C)c1cc2cc[c]cc2o1 + [CH]=O", "bond_dissociation_enthalpy_kcal_per_mol": 100.4}
{"bond": "C-H", "radicals_formed": "[CH2]C(C)c1cc2ccc(C=O)cc2o1 + [H]", "bond_dissociation_enthalpy_kcal_per_mol": 103.0}
{"bond": "C-C", "radicals_formed": "C[CH]C + O=Cc1ccc2c[c]oc2c1", "bond_dissociation_enthalpy_kcal_per_mol": 111.8}
{"bond": "C-H", "radicals_formed": "CC(C)c1cc2[c]cc(C=O)cc2o1 + [H]", "bond_dissociation_enthalpy_kcal_per_mol": 113.7}
{"bond": "C-H", "radicals_formed": "CC(C)c1cc2c[c]c(C=O)cc2o1 + [H]", "bond_dissociation_enthalpy_kcal_per_mol": 113.8}
{"bond": "C-H", "radicals_formed": "CC(C)c1cc2ccc(C=O)[c]c2o1 + [H]", "bond_dissociation_enthalpy_kcal_per_mol": 116.0}
{"bond": "C-H", "radicals_formed": "CC(C)c1[c]c2ccc(C=O)cc2o1 + [H]", "bond_dissociation_enthalpy_kcal_per_mol": 120.2}